A relaxed molecule: calculated positions (Å); atoms in the order of the SMILES, hydrogens last

# C#CCC(=O)SCC(=O)OC

Double bonds: C4=O5, C8=O9
Triple bond: C1#C2

atom x y z
C1 2.045 4.143 0.427
C2 1.051 3.486 0.600
C3 -0.149 2.693 0.820
C4 0.110 1.195 0.784
O5 1.020 0.672 0.198
S6 -1.128 0.277 1.663
C7 -0.578 -1.357 1.187
C8 -0.757 -1.636 -0.290
O9 -1.405 -0.983 -1.061
O10 -0.097 -2.755 -0.615
C11 -0.194 -3.115 -2.000
H12 2.921 4.720 0.268
H13 -0.886 2.893 0.038
H14 -0.618 2.955 1.770
H15 0.469 -1.489 1.449
H16 -1.168 -2.072 1.758
H17 -1.235 -3.257 -2.280
H18 0.363 -4.038 -2.100
H19 0.239 -2.332 -2.617